Calculated electron affinities of radicals (gas phase, 298.15 K, ±1.8 kJ/mol):

| radical | anion | electron affinity (kJ/mol) |
| --- | --- | --- |
| CSCC=NC[S] | CSCC=NC[S-] | 229.9 |